Electron affinities of radicals, calculated (gas phase, 298.15 K, machine-learned potential, ±0.5 kcal/mol):

radical: anion | electron affinity (kcal/mol)
COCC(C)[CH]C=O: COCC(C)[CH-]C=O | 44.1
CS(=O)(=O)[CH]CCC=O: CS(=O)(=O)[CH-]CCC=O | 49.8
COCC([CH]C=O)SC: COCC([CH-]C=O)SC | 50.7
COCC([CH]C=O)OC: COCC([CH-]C=O)OC | 51.0
[CH2]S(=O)(=O)CCCC=O: [CH2-]S(=O)(=O)CCCC=O | 56.0
CS(=O)(=O)CC[CH]C=O: CS(=O)(=O)CC[CH-]C=O | 56.6